**Conformers (calculated, isolated molecules, atoms numbered as in the SMILES, hydrogens last, from a machine-learned potential, ±0.1 kcal/mol)**

CN(C(=O)O)[Si](C)(C)C:

conformer: shape | ΔE (kcal/mol)
1: C1-N2-C3-O4 180°; N2-C3-O5-H13 -180°; C1-N2-Si6-C7 -118° | 0.00
2: C1-N2-C3-O4 0°; N2-C3-O5-H13 -180°; C1-N2-Si6-C7 -118° | 0.54
3: C1-N2-C3-O4 180°; N2-C3-O5-H13 180°; C1-N2-Si6-C7 -118° | 0.61
4: C1-N2-C3-O4 -180°; N2-C3-O5-H13 0°; C1-N2-Si6-C7 -117° | 6.34

CN(C(=O)O)c1ccc(F)cc1:

1: C1-N2-C3-O4 6°; N2-C3-O5-H16 179°; C1-N2-C6-C7 -135° | 0.00
2: C1-N2-C3-O4 175°; N2-C3-O5-H16 -179°; C1-N2-C6-C7 146° | 0.08
3: C1-N2-C3-O4 8°; N2-C3-O5-H16 4°; C1-N2-C6-C7 -124° | 4.43

CN(C(=O)O)c1cccs1:

1: C1-N2-C3-O4 180°; N2-C3-O5-H14 180°; C1-N2-C6-C7 -1° | 0.00
2: C1-N2-C3-O4 0°; N2-C3-O5-H14 180°; C1-N2-C6-C7 -1° | 1.49
3: C1-N2-C3-O4 180°; N2-C3-O5-H14 180°; C1-N2-C6-C7 179° | 1.73
4: C1-N2-C3-O4 -7°; N2-C3-O5-H14 0°; C1-N2-C6-C7 115° | 4.39

CN(C)N(C(=O)O)C(=O)O:

1: C1-N2-N4-C5 -116°; N2-N4-C5-O6 -180°; N4-C5-O7-H17 0°; N2-N4-C8-O9 0°; N4-C8-O10-H18 0°; hydrogen bond O10-H···O6 1.64 Å | 0.00
2: C1-N2-N4-C5 -65°; N2-N4-C5-O6 0°; N4-C5-O7-H17 0°; N2-N4-C8-O9 -180°; N4-C8-O10-H18 180°; hydrogen bond O7-H···O9 1.64 Å | 5.22
3: C1-N2-N4-C5 115°; N2-N4-C5-O6 180°; N4-C5-O7-H17 0°; N2-N4-C8-O9 0°; N4-C8-O10-H18 180° | 8.19

CN(C)N(C(=O)O)N(C)C:

1: C1-N2-N4-C5 64°; N2-N4-C5-O6 0°; N4-C5-O7-H17 0°; N2-N4-N8-C9 62° | 0.00
2: C1-N2-N4-C5 117°; N2-N4-C5-O6 -180°; N4-C5-O7-H17 180°; N2-N4-N8-C9 -116° | 3.08
3: C1-N2-N4-C5 -118°; N2-N4-C5-O6 0°; N4-C5-O7-H17 180°; N2-N4-N8-C9 -114° | 5.50
4: C1-N2-N4-C5 -67°; N2-N4-C5-O6 -179°; N4-C5-O7-H17 -180°; N2-N4-N8-C9 -116° | 7.14

CN(C)N(C(=O)O)S(C)(=O)=O:

1: C1-N2-N4-C5 -65°; N2-N4-C5-O6 4°; N4-C5-O7-H18 3°; N2-N4-S8-C9 -63°; hydrogen bond O7-H···O11 1.70 Å | 0.00
2: C1-N2-N4-C5 -107°; N2-N4-C5-O6 177°; N4-C5-O7-H18 2°; N2-N4-S8-C9 135° | 0.47
3: C1-N2-N4-C5 120°; N2-N4-C5-O6 -179°; N4-C5-O7-H18 -179°; N2-N4-S8-C9 129° | 3.96
4: C1-N2-N4-C5 -68°; N2-N4-C5-O6 7°; N4-C5-O7-H18 -179°; N2-N4-S8-C9 -58° | 4.79
5: C1-N2-N4-C5 55°; N2-N4-C5-O6 16°; N4-C5-O7-H18 -176°; N2-N4-S8-C9 98° | 5.22